## Vibrations of CSc1conc1C, C5H7NOS (computed, isolated molecules, harmonic)

Harmonic vibrations (cm^-1): 53, 115, 133, 152, 202, 258, 346, 388, 491, 609, 678, 680, 726, 864, 892, 922, 975, 995, 1027, 1067, 1123, 1158, 1274, 1355, 1394, 1434, 1474, 1484, 1488, 1492, 1521, 1613, 3052, 3054, 3122, 3148, 3152, 3156, 3273
Zero-point energy: 301.1 kJ/mol
Entropy at 298.15 K (vibrations below 60 cm^-1 counted as 60): 383.0 J/(mol K)
Rotational constants (GHz): 2.882, 1.366, 1.056